## Electron affinities of radicals (calculated, gas phase, 298.15 K, ±0.5 kcal/mol)

{"radical": "COCC(C)([O])OC", "anion": "COCC(C)([O-])OC", "electron_affinity_kcal_per_mol": 56.7}